Calculated heats of reaction (gas phase, 298.15 K, machine-learned potential, ±1.1 kcal/mol):

reaction: type | reaction enthalpy (kcal/mol) | Gibbs energy of reaction (kcal/mol)
C#CCNS(=O)(=O)c1nc(NC(C)=O)cc(C)c1C=NO + O[N+](=O)[O-] = C#CCNS(=O)(=O)c1nc(NC(C)=O)c([N+](=O)[O-])c(C)c1C=NO + O: nitration of the aromatic ring with nitric acid | -19.5 | -16.8
C#CCOC(=O)C1SCC2C(CCN2B(O)O)S1 + ClCl = C#CCOC(=O)C1(Cl)SCC2C(CCN2B(O)O)S1 + Cl: chlorination of a saturated carbon | -24.8 | -23.7
C#CCOC1(OC)CCc2cc(C(F)(F)F)c(N)cc2S1 + OO = C#CCOC1(OC)CCc2cc(C(F)(F)F)c(N)cc2S1=O + O: oxidation of the sulfur atom with hydrogen peroxide | -45.3 | -43.6